**Reaction energies, computed (isolated molecules, 298.15 K, ±2 kJ/mol)**

reaction: type | ΔH (kJ/mol)
C=CCCC(N)C#N + ClCl ⇌ C=CC(Cl)CC(N)C#N + Cl: chlorination of a saturated carbon | -123.0
C=CCCC(N)C#N + C ⇌ C=CCCC + N#CCN: exchange of groups with methane | 27.1
C=CCCC(N)C#N + O ⇌ C=CCCC(N)C(N)=O: addition of water to the C≡N bond | -81.0
C=CCCC(N)C#N + C=CC=C ⇌ N#CC(N)CCC1CC=CCC1: Diels-Alder reaction with 1,3-butadiene | -162.5